Enthalpies of isomers (computed, isolated molecules, 298.15 K)

C4H9BrN2O2 (±0.4 kcal/mol):

| isomer | relative enthalpy (kcal/mol) |
| --- | --- |
| NCCNC(=O)OCBr | 0.0 |
| CO[C@@H](N)C(=O)NCBr | 7.2 |
| O=[N+]([O-])NCCCCBr | 77.9 |

C12H16O (±0.2 kcal/mol):

| isomer | relative enthalpy (kcal/mol) |
| --- | --- |
| CCC/C=C/c1cccc(CO)c1 | 0.0 |
| CCC/C=C\c1cccc(CO)c1 | 1.9 |

C20H35NO2S (±0.3 kcal/mol):

| isomer | relative enthalpy (kcal/mol) |
| --- | --- |
| O=C(O[C@@H]1CCCSCC1)[C@@H]1CCCC[C@H]1CCC1CCNCC1 | 0.0 |
| O=C(O[C@@H]1CCCSCC1)[C@H]1CCCC[C@@H]1CCC1CCNCC1 | 2.5 |
| O=C(O[C@@H]1CCCSCC1)[C@@H]1CCCC[C@@H]1CCC1CCNCC1 | 2.8 |
| O=C(O[C@@H]1CCCSCC1)[C@H]1CCCC[C@H]1CCC1CCNCC1 | 6.2 |

C8H15NOS (±0.2 kcal/mol):

| isomer | relative enthalpy (kcal/mol) |
| --- | --- |
| C=C[C@@H](OC/C=C/S)N(C)C | 0.0 |
| C=C[C@@H](OC/C=C\S)N(C)C | 0.0 |

C13H20N2O3S (±0.3 kcal/mol):

| isomer | relative enthalpy (kcal/mol) |
| --- | --- |
| CCO[C@@H]1CCCC[C@@H](S(C)(=O)=O)c2nccnc21 | 0.0 |
| CCO[C@@H]1CCCC[C@H](S(C)(=O)=O)c2nccnc21 | 4.1 |

C7H7NO2 (±0.5 kcal/mol):

| isomer | relative enthalpy (kcal/mol) |
| --- | --- |
| NC(=O)c1ccccc1O | 0.0 |
| Nc1cccc(C(=O)O)c1 | 2.3 |